Conformers, calculated (isolated molecules, atoms numbered as in the SMILES, hydrogens last, machine-learned potential, ±0.1 kcal/mol):

**C=COB(OC(F)F)C1(C(C)=O)CCCC1**

conformer: shape | ΔE (kcal/mol)
- 1: C1-C2-O3-B4 178°; C2-O3-B4-O5 -1°; O3-B4-O5-C6 -180°; B4-O5-C6-F7 145°; O3-B4-C9-C10 107° | 0.00
- 2: C1-C2-O3-B4 -165°; C2-O3-B4-O5 -176°; O3-B4-O5-C6 -1°; B4-O5-C6-F7 -91°; O3-B4-C9-C10 -73° | 0.24
- 3: C1-C2-O3-B4 179°; C2-O3-B4-O5 -1°; O3-B4-O5-C6 -177°; B4-O5-C6-F7 98°; O3-B4-C9-C10 127° | 0.59
- 4: C1-C2-O3-B4 -174°; C2-O3-B4-O5 179°; O3-B4-O5-C6 0°; B4-O5-C6-F7 60°; O3-B4-C9-C10 54° | 3.08
- 5: C1-C2-O3-B4 180°; C2-O3-B4-O5 -2°; O3-B4-O5-C6 173°; B4-O5-C6-F7 51°; O3-B4-C9-C10 -18° | 4.00

**C=COC(=O)c1ccc(/C=N\c2nnn[nH]2)cc1**

- 1: C1-C2-O3-C4 180°; C2-O3-C4-O5 -1°; O3-C4-C6-C7 179°; C8-C9-C10-N11 151°; C10-N11-C12-N13 55° | 0.00
- 2: C1-C2-O3-C4 -176°; C2-O3-C4-O5 1°; O3-C4-C6-C7 -177°; C8-C9-C10-N11 -155°; C10-N11-C12-N13 51° | 0.09
- 3: C1-C2-O3-C4 -177°; C2-O3-C4-O5 0°; O3-C4-C6-C7 4°; C8-C9-C10-N11 -152°; C10-N11-C12-N13 51° | 0.21
- 4: C1-C2-O3-C4 -177°; C2-O3-C4-O5 1°; O3-C4-C6-C7 -179°; C8-C9-C10-N11 30°; C10-N11-C12-N13 -56° | 0.27

**C=COC(=O)c1ccc(N(C)CN(C)c2ccco2)c(Cl)c1**

- 1: C1-C2-O3-C4 178°; C2-O3-C4-O5 0°; O3-C4-C6-C7 179°; C8-C9-N10-C11 110°; C9-N10-C12-N13 -61° | 0.00
- 2: C1-C2-O3-C4 -178°; C2-O3-C4-O5 1°; O3-C4-C6-C7 -179°; C8-C9-N10-C11 18°; C9-N10-C12-N13 -160° | 0.33
- 3: C1-C2-O3-C4 178°; C2-O3-C4-O5 -1°; O3-C4-C6-C7 -1°; C8-C9-N10-C11 -18°; C9-N10-C12-N13 160° | 0.43
- 4: C1-C2-O3-C4 -177°; C2-O3-C4-O5 1°; O3-C4-C6-C7 -178°; C8-C9-N10-C11 112°; C9-N10-C12-N13 -60° | 1.08
- 5: C1-C2-O3-C4 -180°; C2-O3-C4-O5 0°; O3-C4-C6-C7 1°; C8-C9-N10-C11 -111°; C9-N10-C12-N13 57° | 2.38

**C=COC(=O)c1cccnn1**

- 1: C1-C2-O3-C4 -180°; C2-O3-C4-O5 0°; O3-C4-C6-C7 -180° | 0.00
- 2: C1-C2-O3-C4 179°; C2-O3-C4-O5 0°; O3-C4-C6-C7 0° | 1.72
- 3: C1-C2-O3-C4 0°; C2-O3-C4-O5 0°; O3-C4-C6-C7 180° | 2.95
- 4: C1-C2-O3-C4 -3°; C2-O3-C4-O5 0°; O3-C4-C6-C7 -4° | 4.80

**C=COC(=O)c1ccnc(/C=N/c2ncsn2)c1**

- 1: C1-C2-O3-C4 -180°; C2-O3-C4-O5 0°; O3-C4-C6-C7 -179°; N9-C10-C11-N12 -180°; C11-N12-C13-N14 0° | 0.00
- 2: C1-C2-O3-C4 -176°; C2-O3-C4-O5 0°; O3-C4-C6-C7 1°; N9-C10-C11-N12 180°; C11-N12-C13-N14 3° | 0.58

**C=COC(=O)c1ccnc(/C=N\c2ncsn2)c1**

- 1: C1-C2-O3-C4 178°; C2-O3-C4-O5 -1°; O3-C4-C6-C7 -179°; N9-C10-C11-N12 157°; C11-N12-C13-N14 -72° | 0.00
- 2: C1-C2-O3-C4 -178°; C2-O3-C4-O5 1°; O3-C4-C6-C7 179°; N9-C10-C11-N12 -154°; C11-N12-C13-N14 -113° | 0.11
- 3: C1-C2-O3-C4 -178°; C2-O3-C4-O5 0°; O3-C4-C6-C7 2°; N9-C10-C11-N12 155°; C11-N12-C13-N14 112° | 0.36
- 4: C1-C2-O3-C4 -179°; C2-O3-C4-O5 0°; O3-C4-C6-C7 -3°; N9-C10-C11-N12 -159°; C11-N12-C13-N14 72° | 0.67
- 5: C1-C2-O3-C4 -180°; C2-O3-C4-O5 0°; O3-C4-C6-C7 0°; N9-C10-C11-N12 23°; C11-N12-C13-N14 -114° | 1.20